Computed forces (±9 meV/Å), one bond to hydrogen stretched or pressed. Atoms in the order of the SMILES, hydrogens last

molecule,bond,relaxed length (Å),length (Å),"force on H, away from its neighbour (meV/Å)",energy above the relaxed shape (meV)
C[Si](C)(C)/C=N/C(=O)CC(F)(F)F,C1–H15,1.091,1.004,3684,147
CC/C=C(\O)Cc1ccc(C(F)(F)F)cc1,C9–H27,1.080,1.189,-2833,171
O=C(O)CSCc1ccccc1,C10–H20,1.081,1.297,-4182,552
CS(=O)(=O)C(=C=O)Cc1ccc([N+](=O)[O-])cc1,C10–H23,1.081,1.297,-4214,557